Bond lengths and angles, calculated (gas phase, atoms numbered as in the SMILES, hydrogens last):

C1CC[C@@]23CCC[C@H]2NC[C@H]3C1:

bond,length (Å)
C1-C2,1.523
C2-C3,1.526
C3-C4,1.538
C4-C5,1.525
C5-C6,1.565
C6-C7,1.560
C7-C8,1.515
C8-N9,1.454
N9-C10,1.490
C10-C11,1.557
C11-C12,1.524
C12-C1,1.525
C8-C4,1.521
C11-C4,1.531
C1-H13,1.093
C1-H14,1.091
C2-H15,1.095
C2-H16,1.091
C3-H17,1.092
C3-H18,1.092
C5-H19,1.090
C5-H20,1.092
C6-H21,1.089
C6-H22,1.089
C7-H23,1.089
C7-H24,1.089
C8-H25,1.104
N9-H26,1.010
C10-H27,1.092
C10-H28,1.091
C11-H29,1.094
C12-H30,1.093
C12-H31,1.094

angle,value (degrees)
C2-C1-C12,110.4
C1-C2-C3,110.6
C2-C3-C4,111.4
C3-C4-C5,109.8
C3-C4-C8,112.4
C3-C4-C11,110.3
C5-C4-C8,100.2
C5-C4-C11,123.7
C8-C4-C11,99.2
C4-C5-C6,102.9
C5-C6-C7,107.1
C6-C7-C8,100.8
C7-C8-N9,124.5
C7-C8-C4,104.0

O=C(/C=C\Cc1ccccc1)OCCCO:

bond,length (Å)
O1=C2,1.215
C2-C3,1.474
C3=C4,1.339
C4-C5,1.499
C5-C6,1.513
C6:C7,1.396
C7:C8,1.389
C8:C9,1.392
C9:C10,1.389
C10:C11,1.392
C2-O12,1.340
O12-C13,1.443
C13-C14,1.514
C14-C15,1.522
C15-O16,1.412
C11:C6,1.392
C3-H17,1.080
C4-H18,1.085
C5-H19,1.086
C5-H20,1.091
C7-H21,1.083
C8-H22,1.081
C9-H23,1.081
C10-H24,1.081
C11-H25,1.083
C13-H26,1.087
C13-H27,1.086
C14-H28,1.092
C14-H29,1.092
C15-H30,1.089
C15-H31,1.095
O16-H32,0.964

angle,value (degrees)
O1-C2-C3,126.2
O1-C2-O12,123.7
C3-C2-O12,110.1
C2-C3-C4,125.2
C3-C4-C5,128.4
C4-C5-C6,110.3
C5-C6-C7,119.8
C5-C6-C11,121.2
C7-C6-C11,119.0
C6-C7-C8,120.5
C7-C8-C9,120.2
C8-C9-C10,119.7
C9-C10-C11,120.0
C10-C11-C6,120.6

O=[N+]([O-])[P@@H]Cc1cccs1:

bond,length (Å)
O1=N2,1.225
N2-O3,1.221
N2-P4,1.827
P4-C5,1.845
C5-C6,1.491
C6:C7,1.368
C7:C8,1.423
C8:C9,1.364
C9:S10,1.713
S10:C6,1.722
P4-H11,1.407
C5-H12,1.090
C5-H13,1.092
C7-H14,1.079
C8-H15,1.079
C9-H16,1.076

angle,value (degrees)
O1-N2-O3,125.3
O1-N2-P4,116.9
O3-N2-P4,117.6
N2-P4-C5,97.6
P4-C5-C6,115.8
C5-C6-C7,128.2
C5-C6-S10,120.8
C7-C6-S10,110.9
C6-C7-C8,112.8
C7-C8-C9,112.6
C8-C9-S10,111.5
C9-S10-C6,92.3

NNc1cc(CO)c(S)c(C(F)(F)F)c1:

bond,length (Å)
N1-N2,1.407
N2-C3,1.393
C3:C4,1.398
C4:C5,1.385
C5-C6,1.503
C6-O7,1.425
C5:C8,1.409
C8-S9,1.771
C8:C10,1.397
C10-C11,1.508
C11-F12,1.339
C11-F13,1.335
C11-F14,1.339
C10:C15,1.394
C15:C3,1.389
N1-H16,1.010
N1-H17,1.015
N2-H18,1.006
C4-H19,1.084
C6-H20,1.089
C6-H21,1.092
O7-H22,0.960
S9-H23,1.339
C15-H24,1.078

angle,value (degrees)
N1-N2-C3,120.0
N2-C3-C4,119.4
N2-C3-C15,122.3
C4-C3-C15,118.3
C3-C4-C5,121.8
C4-C5-C6,118.7
C4-C5-C8,120.1
C6-C5-C8,121.1
C5-C6-O7,112.8
C5-C8-S9,121.0
C5-C8-C10,117.9
S9-C8-C10,121.0
C8-C10-C11,120.8
C8-C10-C15,121.5